# Electron affinities of radicals, calculated (isolated molecules, 298.15 K, ±2 kJ/mol)

radical	anion	electron affinity (kJ/mol)
[CH2]C(=O)Cc1cccnc1	[CH2-]C(=O)Cc1cccnc1	214
CC(=O)[CH]c1cccnc1	CC(=O)[CH-]c1cccnc1	218
O=C1[CH]C(CO)CN1O	O=C1[CH-]C(CO)CN1O	216
[O]CC1CC(=O)N(O)C1	O=C1CC(C[O-])CN1O	244
[O]N1CC(CO)CC1=O	O=C1CC(CO)CN1[O-]	171